Distorted molecules: calculated forces (kJ/mol/Å, ±0.9) and positions (Å); atoms in the order of the SMILES, hydrogens last

**C=C[C@@H](C[C@H](C=C)P(C)C)SC**

Energy above the relaxed shape: 45.1 kJ/mol

Forces:
C1 -12.2 -328.5 -106.8
C2 17.2 -115.5 316.2
C3 15.6 108.6 -49.0
C4 -13.7 -92.3 -46.4
C5 -14.4 155.7 -10.3
C6 152.9 -232.7 -91.5
C7 -102.7 68.9 128.1
P8 -81.5 -6.1 -4.4
C9 -1.6 90.0 121.7
C10 150.4 -50.8 22.7
S11 -22.6 -8.0 -17.7
C12 1.6 49.3 102.2
H13 -7.6 9.1 -12.9
H14 9.2 254.0 34.7
H15 16.9 120.6 -202.1
H16 -7.3 -12.4 31.6
H17 -20.1 -24.5 47.4
H18 9.3 38.8 -2.1
H19 0.2 -75.8 -22.2
H20 -28.0 104.5 -8.7
H21 6.6 -32.0 2.5
H22 4.3 49.7 8.5
H23 -65.6 -16.5 -66.9
H24 92.9 -38.0 -38.9
H25 -21.5 -15.2 1.1
H26 -85.5 -22.1 -72.5
H27 -1.6 57.1 22.3
H28 -0.2 4.1 -9.6
H29 14.1 35.1 -47.2
H30 21.8 -31.2 -21.2
H31 -26.7 -44.1 -8.7

Positions:
C1 1.568 2.165 1.710
C2 1.648 1.662 0.454
C3 1.680 0.182 0.150
C4 0.660 -0.126 -0.931
C5 -0.784 0.077 -0.462
C6 -1.185 -0.788 0.660
C7 -1.688 -0.413 1.802
P8 -1.916 -0.009 -1.927
C9 -2.092 -1.842 -2.171
C10 -3.569 0.331 -1.094
S11 3.314 -0.295 -0.507
C12 4.310 -0.082 0.951
H13 1.475 1.491 2.559
H14 1.580 3.162 1.915
H15 1.839 2.337 -0.295
H16 1.486 -0.400 1.039
H17 0.877 0.476 -1.838
H18 0.762 -1.192 -1.215
H19 -0.881 1.149 -0.132
H20 -0.929 -1.881 0.559
H21 -1.949 -1.085 2.600
H22 -1.959 0.610 1.971
H23 -2.789 -2.032 -2.947
H24 -1.155 -2.259 -2.432
H25 -2.412 -2.304 -1.242
H26 -4.322 0.176 -1.819
H27 -3.594 1.361 -0.800
H28 -3.731 -0.309 -0.224
H29 3.994 -0.748 1.778
H30 5.340 -0.290 0.704
H31 4.312 0.967 1.296

**Fc1ccc([C@@H]2CS2)cc1**

Energy above the relaxed shape: 84.0 kJ/mol

Forces:
F1 -11.1 -8.2 32.0
C2 24.4 -185.0 6.8
C3 6.8 468.1 -243.6
C4 5.1 -113.9 153.9
C5 -42.1 21.4 -351.6
C6 113.8 -32.1 339.9
C7 84.8 -172.7 -359.4
S8 46.3 63.9 -2.3
C9 -18.4 36.7 -152.8
C10 -73.9 -286.6 344.8
H11 15.1 -46.1 5.1
H12 9.4 16.7 28.6
H13 -40.7 -7.1 -17.5
H14 -118.4 175.1 141.9
H15 -44.5 -14.7 143.2
H16 9.7 -20.7 36.7
H17 33.7 105.3 -106.1

Positions:
F1 0.664 0.224 3.781
C2 0.483 0.092 2.472
C3 0.629 1.108 1.652
C4 0.428 1.029 0.232
C5 0.120 -0.223 -0.249
C6 -0.094 -0.380 -1.857
C7 -0.873 0.622 -2.536
S8 -1.668 -1.080 -2.427
C9 0.017 -1.329 0.586
C10 0.230 -1.140 1.901
H11 0.788 2.118 2.047
H12 0.495 1.869 -0.442
H13 0.831 -0.732 -2.316
H14 -1.381 1.359 -2.053
H15 -0.567 0.849 -3.604
H16 -0.282 -2.258 0.124
H17 0.076 -2.000 2.633

**C=CO[C@@H](/C=C\SC)CCl**

Energy above the relaxed shape: 480.3 kJ/mol

Forces:
C1 1100.8 -460.4 -420.8
C2 -848.4 117.5 -36.0
O3 190.9 509.6 660.1
C4 -908.8 -553.9 -149.3
C5 111.3 -412.8 -146.5
C6 -9.5 -191.8 399.1
S7 -32.3 140.8 -56.1
C8 -161.2 -187.5 102.6
C9 770.2 767.5 248.1
Cl10 -60.7 -96.7 10.5
H11 -44.6 137.7 122.4
H12 -188.9 -38.6 -75.1
H13 -54.4 313.5 454.1
H14 431.1 226.3 -553.5
H15 97.6 21.2 -96.4
H16 -93.6 162.3 -69.0
H17 51.5 101.8 28.4
H18 37.3 -9.0 69.3
H19 128.3 28.0 -224.0
H20 -38.4 -514.7 -740.9
H21 -478.4 -60.6 473.0

Positions:
C1 1.524 1.428 1.483
C2 0.480 1.836 1.919
O3 -0.798 1.676 1.360
C4 -0.737 0.958 0.352
C5 -0.740 -0.429 0.639
C6 -0.232 -1.298 -0.334
S7 0.603 -0.956 -1.777
C8 1.582 -2.393 -1.992
C9 -2.339 1.032 -0.296
Cl10 -2.322 2.808 -0.887
H11 1.683 0.705 0.605
H12 2.522 1.678 2.009
H13 0.418 2.357 2.729
H14 -0.276 1.194 -0.437
H15 -1.328 -0.785 1.530
H16 -0.041 -2.392 -0.002
H17 0.976 -3.336 -2.129
H18 2.318 -2.525 -1.234
H19 2.069 -2.208 -2.873
H20 -2.386 0.491 -1.037
H21 -3.063 0.930 0.307